**Computed bond strengths (isolated molecules, 298.15 K, ±1.7 kJ/mol)**

**OCNCBr**

bond: radicals formed | bond dissociation enthalpy (kJ/mol)
O-H: [O]CNCBr + [H] (hydrogen atom) | 448.6
N-H: OC[N]CBr + [H] (hydrogen atom) | 428.2
C-H: OCN[CH]Br + [H] (hydrogen atom) | 406.3
C-H: O[CH]NCBr + [H] (hydrogen atom) | 403.0
C-O: [OH] (hydroxyl radical) + [CH2]NCBr | 391.0
C-N: [CH2]O + [NH]CBr | 376.7
C-N: [NH]CO + [CH2]Br | 372.9
C-Br: [CH2]NCO + [Br] (bromine atom) | 286.8

**OCNCC1CC1**

C-H: OCNCC1[CH]C1 + [H] (hydrogen atom) | 455.3
C-H: OCNC[C]1CC1 + [H] (hydrogen atom) | 447.8
O-H: [O]CNCC1CC1 + [H] (hydrogen atom) | 437.8
N-H: OC[N]CC1CC1 + [H] (hydrogen atom) | 402.1
C-H: O[CH]NCC1CC1 + [H] (hydrogen atom) | 395.6
C-O: [OH] (hydroxyl radical) + [CH2]NCC1CC1 | 381.8
C-C: [CH2]NCO + [CH]1CC1 | 380.7
C-H: OCN[CH]C1CC1 + [H] (hydrogen atom) | 379.7
C-N: [CH2]O + [NH]CC1CC1 | 354.1
C-N: [NH]CO + [CH2]C1CC1 | 339.4

**OCNCCl**

O-H: [O]CNCCl + [H] (hydrogen atom) | 448.6
N-H: OC[N]CCl + [H] (hydrogen atom) | 433.0
C-H: OCN[CH]Cl + [H] (hydrogen atom) | 404.5
C-H: O[CH]NCCl + [H] (hydrogen atom) | 404.5
C-O: [OH] (hydroxyl radical) + [CH2]NCCl | 392.4
C-N: [CH2]O + [NH]CCl | 373.3
C-N: [NH]CO + [CH2]Cl | 366.4
C-Cl: [CH2]NCO + [Cl] (chlorine atom) | 342.5

**OCNCS**

O-H: [O]CNCS + [H] (hydrogen atom) | 442.4
N-H: OC[N]CS + [H] (hydrogen atom) | 407.0
C-H: O[CH]NCS + [H] (hydrogen atom) | 398.3
C-O: [OH] (hydroxyl radical) + [CH2]NCS | 381.0
C-H: OCN[CH]S + [H] (hydrogen atom) | 380.1
S-H: OCNC[S] + [H] (hydrogen atom) | 363.9
C-N: [CH2]O + [NH]CS | 355.7
C-N: [NH]CO + [CH2]S | 328.7
C-S: [CH2]NCO + [SH] (sulfanyl radical) | 284.4

**OCNCc1ccccc1**

C-H: OCNCc1cc[c]cc1 + [H] (hydrogen atom) | 472.2
C-H: OCNCc1c[c]ccc1 + [H] (hydrogen atom) | 470.5
C-H: OCNCc1[c]cccc1 + [H] (hydrogen atom) | 470.5
O-H: [O]CNCc1ccccc1 + [H] (hydrogen atom) | 438.3
N-H: OC[N]Cc1ccccc1 + [H] (hydrogen atom) | 404.6
C-H: O[CH]NCc1ccccc1 + [H] (hydrogen atom) | 397.1
C-C: [CH2]NCO + [c]1ccccc1 (phenyl radical) | 396.3
C-O: [OH] (hydroxyl radical) + [CH2]NCc1ccccc1 | 383.5
C-N: [CH2]O + [NH]Cc1ccccc1 | 356.4
C-H: OCN[CH]c1ccccc1 + [H] (hydrogen atom) | 341.0
C-N: [NH]CO + [CH2]c1ccccc1 (benzyl radical) | 298.6

**SCNCBr**

N-H: SC[N]CBr + [H] (hydrogen atom) | 413.3
C-H: SCN[CH]Br + [H] (hydrogen atom) | 405.3
C-H: S[CH]NCBr + [H] (hydrogen atom) | 380.3
S-H: [S]CNCBr + [H] (hydrogen atom) | 365.5
C-N: [NH]CS + [CH2]Br | 364.5
C-N: [CH2]S + [NH]CBr | 341.2
C-S: [SH] (sulfanyl radical) + [CH2]NCBr | 287.5
C-Br: [CH2]NCS + [Br] (bromine atom) | 279.8

**SCNCCc1ccccc1**

C-H: SCNCCc1cc[c]cc1 + [H] (hydrogen atom) | 472.5
C-H: SCNCCc1c[c]ccc1 + [H] (hydrogen atom) | 470.9
C-H: SCNCCc1[c]cccc1 + [H] (hydrogen atom) | 470.7
C-C: [CH2]CNCS + [c]1ccccc1 (phenyl radical) | 433.9
N-H: SC[N]CCc1ccccc1 + [H] (hydrogen atom) | 401.1
C-H: SCN[CH]Cc1ccccc1 + [H] (hydrogen atom) | 384.4
C-H: SCNC[CH]c1ccccc1 + [H] (hydrogen atom) | 382.1
C-H: S[CH]NCCc1ccccc1 + [H] (hydrogen atom) | 373.4
S-H: [S]CNCCc1ccccc1 + [H] (hydrogen atom) | 363.8
C-N: [NH]CS + [CH2]Cc1ccccc1 | 356.3
C-N: [CH2]S + [NH]CCc1ccccc1 | 331.0
C-C: [CH2]NCS + [CH2]c1ccccc1 (benzyl radical) | 297.5
C-S: [SH] (sulfanyl radical) + [CH2]NCCc1ccccc1 | 286.9

**SCNCCl**

N-H: SC[N]CCl + [H] (hydrogen atom) | 413.3
C-H: SCN[CH]Cl + [H] (hydrogen atom) | 404.6
C-H: S[CH]NCCl + [H] (hydrogen atom) | 380.6
S-H: [S]CNCCl + [H] (hydrogen atom) | 365.6
C-N: [NH]CS + [CH2]Cl | 357.8
C-N: [CH2]S + [NH]CCl | 337.7
C-Cl: [CH2]NCS + [Cl] (chlorine atom) | 335.5
C-S: [SH] (sulfanyl radical) + [CH2]NCCl | 288.7